# Computed electron affinities of radicals (isolated molecules, 298.15 K, machine-learned potential, ±0.5 kcal/mol)

| radical | anion | electron affinity (kcal/mol) |
| --- | --- | --- |
| [C]#CCN1C=CCC1 | [C-]#CCN1C=CCC1 | 70.4 |